Bonds broken and formed (calculated, isolated molecules, 298.15 K, bond dissociation enthalpies in kcal/mol, ±0.5 kcal/mol):

CCC(Cl)COC + hydrogen, [H][H] → methane, C + COCC(C)Cl; broken C-C in CCC(Cl)COC 90.4, H-H in hydrogen, [H][H] 104.1; formed C-H in methane, C 104.7, C-H in COCC(C)Cl 102.3; ΔH 194.5 - 207.0 = -12.5 kcal/mol

CCC(Cl)Cl + bromine, BrBr → hydrogen bromide, Br + ClC(Cl)CCBr; broken H-C in CCC(Cl)Cl 102.0, Br-Br in bromine, BrBr 46.0; formed H-Br in hydrogen bromide, Br 87.2, C-Br in ClC(Cl)CCBr 71.1; ΔH 148.0 - 158.3 = -10.3 kcal/mol

CCC(Cl)NC(C)=O + hydrogen peroxide, OO → CCC(O)Cl + CC(=O)NO; broken C-N in CCC(Cl)NC(C)=O 95.1, O-O in hydrogen peroxide, OO 50.1; formed C-O in CCC(O)Cl 96.6, N-O in CC(=O)NO 70.3; ΔH 145.2 - 166.9 = -21.7 kcal/mol

CCC(Cl)OC(F)(F)F + chlorine, ClCl → FC(F)(F)OC(Cl)CCCl + hydrogen chloride, Cl; broken C-H in CCC(Cl)OC(F)(F)F 102.1, Cl-Cl in chlorine, ClCl 57.8; formed C-Cl in FC(F)(F)OC(Cl)CCCl 84.7, H-Cl in hydrogen chloride, Cl 103.0; ΔH 159.9 - 187.7 = -27.8 kcal/mol